Calculated electron affinities of radicals (gas phase, 298.15 K, from a machine-learned potential, ±2 kJ/mol)

{"radical": "[CH2]C(=O)COC(=O)NC[N+](=O)[O-]", "anion": "[CH2-]C(=O)COC(=O)NC[N+](=O)[O-]", "electron_affinity_kj_per_mol": 221.3}
{"radical": "CC(=O)[CH]OC(=O)NC[N+](=O)[O-]", "anion": "CC(=O)[CH-]OC(=O)NC[N+](=O)[O-]", "electron_affinity_kj_per_mol": 203.4}
{"radical": "CC(=O)COC(=O)[N]C[N+](=O)[O-]", "anion": "CC(=O)COC(=O)[N-]C[N+](=O)[O-]", "electron_affinity_kj_per_mol": 379.1}
{"radical": "[O]C(=O)CCC(O)C(=O)O", "anion": "O=C([O-])CCC(O)C(=O)O", "electron_affinity_kj_per_mol": 436.3}
{"radical": "O=C(O)[CH]CC(O)C(=O)O", "anion": "O=C(O)[CH-]CC(O)C(=O)O", "electron_affinity_kj_per_mol": 279.1}
{"radical": "O=C(O)CC[C](O)C(=O)O", "anion": "O=C(O)CC[C-](O)C(=O)O", "electron_affinity_kj_per_mol": 188.7}
{"radical": "[O]C(=O)C(O)CCC(=O)O", "anion": "O=C(O)CCC(O)C(=O)[O-]", "electron_affinity_kj_per_mol": 447.7}
{"radical": "[O]C(=O)c1csc(CO)n1", "anion": "O=C([O-])c1csc(CO)n1", "electron_affinity_kj_per_mol": 370.1}
{"radical": "[O]Cc1nc(C(=O)O)cs1", "anion": "O=C(O)c1csc(C[O-])n1", "electron_affinity_kj_per_mol": 294.9}
{"radical": "[NH]CNC(=O)CO[N+](=O)[O-]", "anion": "[NH-]CNC(=O)CO[N+](=O)[O-]", "electron_affinity_kj_per_mol": 177.2}
{"radical": "NC[N]C(=O)CO[N+](=O)[O-]", "anion": "NC[N-]C(=O)CO[N+](=O)[O-]", "electron_affinity_kj_per_mol": 328.2}
{"radical": "[O]C(=O)C1CCNC1", "anion": "O=C([O-])C1CCNC1", "electron_affinity_kj_per_mol": 342.7}
{"radical": "O=C(O)[C]1CCNC1", "anion": "O=C(O)[C-]1CCNC1", "electron_affinity_kj_per_mol": 152.1}
{"radical": "O=C(O)C1CC[N]C1", "anion": "O=C(O)C1CC[N-]C1", "electron_affinity_kj_per_mol": 109.6}
{"radical": "COC(=O)[CH]N=CCN", "anion": "COC(=O)[CH-]N=CCN", "electron_affinity_kj_per_mol": 175.3}
{"radical": "COC(=O)CN=CC[NH]", "anion": "COC(=O)CN=CC[NH-]", "electron_affinity_kj_per_mol": 116.7}
{"radical": "[NH]c1ccc(CC(=O)CCO)cc1", "anion": "[NH-]c1ccc(CC(=O)CCO)cc1", "electron_affinity_kj_per_mol": 191.8}
{"radical": "Nc1ccc([CH]C(=O)CCO)cc1", "anion": "Nc1ccc([CH-]C(=O)CCO)cc1", "electron_affinity_kj_per_mol": 186.7}
{"radical": "Nc1ccc(CC(=O)[CH]CO)cc1", "anion": "Nc1ccc(CC(=O)[CH-]CO)cc1", "electron_affinity_kj_per_mol": 216.7}
{"radical": "Nc1ccc(CC(=O)CC[O])cc1", "anion": "Nc1ccc(CC(=O)CC[O-])cc1", "electron_affinity_kj_per_mol": 241.8}
{"radical": "CC(C)C[C](N=O)S(C)(=O)=O", "anion": "CC(C)C[C-](N=O)S(C)(=O)=O", "electron_affinity_kj_per_mol": 251.6}
{"radical": "[CH2]S(=O)(=O)C(CC(C)C)N=O", "anion": "[CH2-]S(=O)(=O)C(CC(C)C)N=O", "electron_affinity_kj_per_mol": 269.4}
{"radical": "N[N]c1cnnnc1S", "anion": "N[N-]c1cnnnc1S", "electron_affinity_kj_per_mol": 235.2}
{"radical": "NNc1cnnnc1[S]", "anion": "NNc1cnnnc1[S-]", "electron_affinity_kj_per_mol": 315.9}
{"radical": "CSc1cncc([S])c1", "anion": "CSc1cncc([S-])c1", "electron_affinity_kj_per_mol": 262.6}